Effects of one substituent (computed, gas phase, 298.15 K, machine-learned potential, ±0.02 eV)

Deprotonation enthalpy

substituent: molecule; product; deprotonation enthalpy (eV)
- carboxy: O=C(O)CC(=O)CC(F)(F)F; O=C(O)[CH-]C(=O)CC(F)(F)F; 14.007
- phosphono: O=C(CC(F)(F)F)CP(=O)(O)O; O=C([CH-]P(=O)(O)O)CC(F)(F)F; 14.015
- methylsulfonyl: CS(=O)(=O)CC(=O)CC(F)(F)F; CS(=O)(=O)[CH-]C(=O)CC(F)(F)F; 14.336
- methoxycarbonyl: COC(=O)CC(=O)CC(F)(F)F; COC(=O)[CH-]C(=O)CC(F)(F)F; 14.486
- trifluoromethyl: O=C(CC(F)(F)F)CC(F)(F)F; O=C([CH-]C(F)(F)F)CC(F)(F)F; 14.690
- acetamido: CC(=O)NCC(=O)CC(F)(F)F; CC(=O)N[CH-]C(=O)CC(F)(F)F; 14.835
- vinyl: C=CCC(=O)CC(F)(F)F; C=C[CH-]C(=O)CC(F)(F)F; 14.895
- methylthio: CSCC(=O)CC(F)(F)F; CS[CH-]C(=O)CC(F)(F)F; 15.021
- chloro: O=C(CCl)CC(F)(F)F; O=C([CH-]Cl)CC(F)(F)F; 15.062
- hydroxymethyl: O=C(CCO)CC(F)(F)F; O=C([CH-]CO)CC(F)(F)F; 15.087
- acetoxy: CC(=O)OCC(=O)CC(F)(F)F; CC(=O)O[CH-]C(=O)CC(F)(F)F; 15.182
- hydroxy: O=C(CO)CC(F)(F)F; O=C([CH-]O)CC(F)(F)F; 15.195
- benzyl: O=C(CCc1ccccc1)CC(F)(F)F; O=C([CH-]Cc1ccccc1)CC(F)(F)F; 15.198
- tert-butyl: CC(C)(C)CC(=O)CC(F)(F)F; CC(C)(C)[CH-]C(=O)CC(F)(F)F; 15.304
- fluoro: O=C(CF)CC(F)(F)F; O=C([CH-]F)CC(F)(F)F; 15.315
- amino: NCC(=O)CC(F)(F)F; N[CH-]C(=O)CC(F)(F)F; 15.340
- methoxy: COCC(=O)CC(F)(F)F; CO[CH-]C(=O)CC(F)(F)F; 15.350
- isopropyl: CC(C)CC(=O)CC(F)(F)F; CC(C)[CH-]C(=O)CC(F)(F)F; 15.388
- ethyl: CCCC(=O)CC(F)(F)F; CC[CH-]C(=O)CC(F)(F)F; 15.426
- H: CC(=O)CC(F)(F)F; [CH2-]C(=O)CC(F)(F)F; 15.517

Hydrolysis of the C(=O)-N bond with O

substituent: molecule; product; reaction enthalpy (eV)
- chloro: O=CN(CCl)CCC(=O)O; O=C(O)CCNCCl + O=CO; 0.216
- trifluoromethyl: O=CN(CCC(=O)O)CC(F)(F)F; O=C(O)CCNCC(F)(F)F + O=CO; 0.236
- difluoromethyl: O=CN(CCC(=O)O)CC(F)F; O=C(O)CCNCC(F)F + O=CO; 0.305
- silyl: O=CN(C[SiH3])CCC(=O)O; O=C(O)CCNC[SiH3] + O=CO; 0.359
- tert-butyl: CC(C)(C)CN(C=O)CCC(=O)O; CC(C)(C)CNCCC(=O)O + O=CO; 0.367
- dimethylphosphino: CP(C)CN(C=O)CCC(=O)O; CP(C)CNCCC(=O)O + O=CO; 0.376
- H: CN(C=O)CCC(=O)O; CNCCC(=O)O + O=CO; 0.378
- 4-chlorophenyl: O=CN(CCC(=O)O)Cc1ccc(Cl)cc1; O=C(O)CCNCc1ccc(Cl)cc1 + O=CO; 0.389
- methoxycarbonyl: COC(=O)CN(C=O)CCC(=O)O; COC(=O)CNCCC(=O)O + O=CO; 0.424

Proton affinity

substituent: molecule; product; proton affinity (eV)
- methylsulfonyl: CSCC(N)S(C)(=O)=O; CSCC([NH3+])S(C)(=O)=O; 9.213
- cyanomethyl: CSCC(N)CC#N; CSCC([NH3+])CC#N; 9.319
- hydroxy: CSCC(N)O; CSCC([NH3+])O; 9.381
- H: CSCCN; CSCC[NH3+]; 9.618
- 4-chlorophenyl: CSCC(N)c1ccc(Cl)cc1; CSCC([NH3+])c1ccc(Cl)cc1; 9.645
- propynyl: CC#CC(N)CSC; CC#CC([NH3+])CSC; 9.742
- hydroxymethyl: CSCC(N)CO; CSCC([NH3+])CO; 9.802
- allyl: C=CCC(N)CSC; C=CCC([NH3+])CSC; 9.838
- 2-oxopropyl: CSCC(N)CC(C)=O; CSCC([NH3+])CC(C)=O; 9.942